# Computed conformers (isolated molecules, atoms numbered as in the SMILES, hydrogens last, ±0.4 kJ/mol)

## NC[C@@]12C[C@@H](B(O)O)[C@]1(F)CCCN2B(O)O

conformer: shape, ΔE (kJ/mol)
1: H18-N1-C2-C3 151°; N1-C2-C3-C4 -46°; C4-C5-B6-O7 -145°; C5-B6-O7-H25 -180°; C5-B6-O8-H26 9°; hydrogen bond O8-H···N1 1.89 Å, 0.0
2: H18-N1-C2-C3 61°; N1-C2-C3-C4 -170°; C4-C5-B6-O7 0°; C5-B6-O7-H25 1°; C5-B6-O8-H26 -177°, 15.4
3: H18-N1-C2-C3 -164°; N1-C2-C3-C4 -163°; C4-C5-B6-O7 176°; C5-B6-O7-H25 -176°; C5-B6-O8-H26 178°, 26.2

## NC[C@@]12C[C@H](B(O)O)[C@]1(F)CCCN2B(O)O

1: H18-N1-C2-C3 87°; N1-C2-C3-C4 73°; C4-C5-B6-O7 -176°; C5-B6-O7-H25 0°; C5-B6-O8-H26 -179°; hydrogen bond O17-H···N1 2.10 Å, 0.0
2: H18-N1-C2-C3 -165°; N1-C2-C3-C4 -162°; C4-C5-B6-O7 145°; C5-B6-O7-H25 -179°; C5-B6-O8-H26 -11°; C2 on C3 axial; C4 on C3 axial; C5 on C9 axial; F10 on C9 equatorial; B15 on N14 equatorial, 25.7
3: H18-N1-C2-C3 -59°; N1-C2-C3-C4 -170°; C4-C5-B6-O7 -1°; C5-B6-O7-H25 -5°; C5-B6-O8-H26 -180°, 30.7
4: H18-N1-C2-C3 60°; N1-C2-C3-C4 -173°; C4-C5-B6-O7 175°; C5-B6-O7-H25 178°; C5-B6-O8-H26 -178°, 35.0

## NC[C@@]12C[C@@H](OC(F)(F)F)[C@@H]1[C@@H]1C[C@@H]1CN2

1: H17-N1-C2-C3 -72°; N1-C2-C3-C4 72°; C4-C5-O6-C7 -176°; C5-O6-C7-F8 -60°, 0.0
2: H17-N1-C2-C3 -158°; N1-C2-C3-C4 78°; C4-C5-O6-C7 -178°; C5-O6-C7-F8 -60°, 4.4
3: H17-N1-C2-C3 64°; N1-C2-C3-C4 72°; C4-C5-O6-C7 -177°; C5-O6-C7-F8 -60°, 5.4
4: H17-N1-C2-C3 -161°; N1-C2-C3-C4 77°; C4-C5-O6-C7 -85°; C5-O6-C7-F8 -61°, 5.8
5: H17-N1-C2-C3 79°; N1-C2-C3-C4 -49°; C4-C5-O6-C7 -83°; C5-O6-C7-F8 -60°, 8.1

## NC[C@@]12C[C@@H](OC(F)(F)F)[C@H]1[C@@H]1C[C@@H]1CN2

1: H17-N1-C2-C3 -73°; N1-C2-C3-C4 79°; C4-C5-O6-C7 -165°; C5-O6-C7-F8 -175°, 0.0
2: H17-N1-C2-C3 168°; N1-C2-C3-C4 79°; C4-C5-O6-C7 -93°; C5-O6-C7-F8 -63°, 0.8
3: H17-N1-C2-C3 -72°; N1-C2-C3-C4 76°; C4-C5-O6-C7 -93°; C5-O6-C7-F8 58°, 3.5
4: H17-N1-C2-C3 85°; N1-C2-C3-C4 81°; C4-C5-O6-C7 -166°; C5-O6-C7-F8 -55°, 4.6
5: H17-N1-C2-C3 -160°; N1-C2-C3-C4 81°; C4-C5-O6-C7 -94°; C5-O6-C7-F8 178°, 5.9

## NC[C@@]12C[C@@H](OC(F)(F)F)S[C@]1(N)[C@H]2Cl

1: H16-N1-C2-C3 72°; N1-C2-C3-C4 64°; C4-C5-O6-C7 -105°; C5-O6-C7-F8 178°; S11-C12-N13-H23 46°, 0.0
2: H16-N1-C2-C3 179°; N1-C2-C3-C4 -45°; C4-C5-O6-C7 -99°; C5-O6-C7-F8 55°; S11-C12-N13-H23 39°, 2.2
3: H16-N1-C2-C3 -59°; N1-C2-C3-C4 70°; C4-C5-O6-C7 -104°; C5-O6-C7-F8 -62°; S11-C12-N13-H23 -77°, 3.3
4: H16-N1-C2-C3 52°; N1-C2-C3-C4 -76°; C4-C5-O6-C7 -106°; C5-O6-C7-F8 -63°; S11-C12-N13-H23 100°, 5.3

## NC[C@@]12C[C@@H]3CCCS[C@@H]3C[C@@]1(OC(F)(F)F)CCCO2

1: H22-N1-C2-C3 170°; N1-C2-C3-C4 57°; C11-C12-O13-C14 74°; C12-O13-C14-F15 81°; C2 on C3 axial; O21 on C3 equatorial; C6 on C5 equatorial; S9 on C10 axial; O13 on C12 axial; C18 on C12 equatorial; C2 on C3 axial; C4 on C3 equatorial; C11 on C12 equatorial; O13 on C12 axial; C4 on C5 axial; C11 on C10 equatorial, 0.0
2: H22-N1-C2-C3 41°; N1-C2-C3-C4 65°; C11-C12-O13-C14 76°; C12-O13-C14-F15 -41°, 9.6
3: H22-N1-C2-C3 52°; N1-C2-C3-C4 60°; C11-C12-O13-C14 77°; C12-O13-C14-F15 -36°, 12.5
4: H22-N1-C2-C3 -76°; N1-C2-C3-C4 66°; C11-C12-O13-C14 77°; C12-O13-C14-F15 85°, 12.6
5: H22-N1-C2-C3 74°; N1-C2-C3-C4 151°; C11-C12-O13-C14 79°; C12-O13-C14-F15 -46°, 24.0